Calculated positions (Å) and forces (eV/Å, ±0.009), distorted molecules. Atoms in the order of the SMILES, hydrogens last

C#C/C=C\[C@@H]1C[C@H]1B(O)O

Energy above the relaxed shape: 0.798 eV

Positions:
C1 -2.522 -1.675 2.160
C2 -1.319 -1.678 2.168
C3 0.072 -1.570 2.078
C4 0.800 -1.038 1.126
C5 0.246 -0.571 -0.131
C6 1.007 -0.584 -1.370
C7 0.858 0.770 -0.697
B8 -0.118 1.791 -1.331
O9 0.005 3.181 -1.109
O10 -1.081 1.440 -2.116
H11 -3.535 -1.749 2.163
H12 0.646 -1.918 2.944
H13 1.930 -1.054 1.147
H14 -0.826 -0.550 -0.213
H15 0.509 -0.676 -2.285
H16 2.089 -0.983 -1.283
H17 1.766 1.123 -0.131
H18 0.847 3.383 -0.546
H19 -1.632 2.125 -2.365

Forces:
C1 1.488 -0.077 0.074
C2 -0.370 0.312 -0.520
C3 1.114 -0.808 2.555
C4 1.836 0.043 -1.985
C5 -0.518 1.582 0.145
C6 3.375 -0.093 0.823
C7 0.734 -0.253 0.613
B8 2.614 2.357 2.149
O9 2.584 -0.356 1.602
O10 -0.891 -3.329 -1.073
H11 -2.066 -0.099 0.048
H12 -0.408 -0.028 -0.140
H13 -1.408 0.048 0.378
H14 -0.242 -0.356 0.008
H15 -0.505 -0.439 -1.114
H16 -2.043 0.405 -0.453
H17 -1.124 -0.381 -0.670
H18 -2.571 -0.582 -1.614
H19 -1.602 2.054 -0.829

N/C=N\C(=O)CCF

Energy above the relaxed shape: 2.215 eV

Positions:
N1 -0.538 -2.724 0.028
C2 -1.126 -1.979 0.784
N3 -0.975 -0.577 0.862
C4 -0.037 -0.057 0.035
O5 0.617 -0.568 -0.798
C6 0.180 1.518 0.254
C7 1.130 2.065 -0.728
F8 1.035 3.544 -0.581
H9 -0.722 -3.741 0.106
H10 0.137 -2.420 -0.623
H11 -1.746 -2.259 1.564
H12 -0.957 1.946 0.090
H13 0.319 1.750 1.240
H14 0.783 1.970 -1.852
H15 2.004 1.673 -0.668

Forces:
N1 1.922 -7.386 -3.288
C2 -1.442 9.904 3.730
N3 -0.713 -3.477 0.147
C4 -1.376 4.627 3.057
O5 2.510 -2.746 -3.382
C6 -5.014 -1.727 -2.584
C7 -7.184 4.474 -3.312
F8 1.086 -2.039 0.115
H9 0.359 1.112 -0.209
H10 0.745 0.846 -0.838
H11 -1.300 -1.393 0.935
H12 2.778 -0.812 0.074
H13 0.989 0.478 2.474
H14 0.524 -0.288 2.370
H15 6.116 -1.572 0.713

O=C[C@@H](Nc1ccc(F)cc1)C(=O)O

Energy above the relaxed shape: 1.005 eV

Positions:
O1 0.826 -2.808 2.014
C2 1.696 -2.300 1.299
C3 1.429 -1.011 0.491
N4 0.146 -0.521 0.930
C5 -0.699 0.183 0.027
C6 -1.996 0.116 0.075
C7 -2.834 0.768 -0.799
C8 -2.277 1.524 -1.748
F9 -3.115 2.188 -2.697
C10 -0.950 1.526 -1.937
C11 -0.088 0.915 -1.040
C12 2.653 -0.047 0.871
O13 3.722 -0.331 0.512
O14 2.208 1.035 1.602
H15 2.736 -2.707 1.169
H16 1.455 -1.204 -0.569
H17 -0.403 -1.145 1.501
H18 -2.410 -0.398 0.888
H19 -3.906 0.678 -0.664
H20 -0.541 2.103 -2.791
H21 1.004 0.971 -1.144
H22 1.303 0.861 1.767

Forces:
O1 1.948 0.883 -1.331
C2 -0.933 -0.747 0.409
C3 -0.178 0.027 2.011
N4 -0.733 1.115 -0.248
C5 6.174 0.340 -1.572
C6 -3.500 -0.198 0.876
C7 -1.821 -0.335 1.110
C8 -2.656 1.171 -2.812
F9 1.508 -1.044 1.676
C10 3.086 1.509 -1.383
C11 -0.434 -0.477 0.529
C12 -4.802 0.393 0.634
O13 2.724 0.183 -0.345
O14 3.303 -0.772 -1.058
H15 -0.816 0.095 0.309
H16 0.289 -0.169 -0.439
H17 0.493 -0.444 0.101
H18 -0.827 -0.879 0.887
H19 0.144 0.130 -0.177
H20 -0.284 -0.465 0.665
H21 -0.699 0.052 -0.078
H22 -1.985 -0.366 0.232